**Conformers, computed (isolated molecules, atoms numbered as in the SMILES, hydrogens last, ±0.004 eV)**

**C#CCc1ccc(C(=O)O)cc1**

conformer	shape	relative energy (eV)
1	C2-C3-C4-C5 90°; C6-C7-C8-O9 178°; C7-C8-O10-H18 180°	0.000
2	C2-C3-C4-C5 -81°; C6-C7-C8-O9 -159°; C7-C8-O10-H18 8°	0.261
3	C2-C3-C4-C5 -91°; C6-C7-C8-O9 158°; C7-C8-O10-H18 -7°	0.265

**C#CCc1ccc([C@@H]2CO2)cc1**

conformer	shape	relative energy (eV)
1	C2-C3-C4-C5 157°; C6-C7-C8-C9 47°	0.000
2	C2-C3-C4-C5 -68°; C6-C7-C8-C9 47°	0.015

**C#CCc1ccc(CC#C)cc1**

conformer	shape	relative energy (eV)
1	C2-C3-C4-C5 26°; C6-C7-C8-C9 22°	0.000
2	C2-C3-C4-C5 -177°; C6-C7-C8-C9 -88°	0.016
3	C2-C3-C4-C5 90°; C6-C7-C8-C9 89°	0.037